## Calculated enthalpies of homolysis (gas phase, 298.15 K, from a machine-learned potential, ±2 kJ/mol)

### CC(=O)c1cccc(NCC(C)C)c1

bond  radicals formed                    enthalpy of homolysis (kJ/mol)
C-C   [CH3] + CC(C)CNc1cccc([C]=O)c1     355
C-C   C[C]=O + CC(C)CNc1c[c]ccc1         410
C-N   CC(=O)c1c[c]ccc1 + CC(C)C[NH]      422
C-N   CC(=O)c1cccc([NH])c1 + [CH2]C(C)C  312
C-C   [CH2]Nc1cccc(C(C)=O)c1 + C[CH]C    333
C-C   C[CH]CNc1cccc(C(C)=O)c1 + [CH3]    371
C-H   [CH2]C(=O)c1cccc(NCC(C)C)c1 + [H]  404
C-H   CC(=O)c1[c]ccc(NCC(C)C)c1 + [H]    473
C-H   CC(=O)c1c[c]cc(NCC(C)C)c1 + [H]    470
C-H   CC(=O)c1cc[c]c(NCC(C)C)c1 + [H]    470
N-H   CC(=O)c1cccc([N]CC(C)C)c1 + [H]    370
C-H   CC(=O)c1cccc(N[CH]C(C)C)c1 + [H]   382
C-H   C[C](C)CNc1cccc(C(C)=O)c1 + [H]    405
C-H   [CH2]C(C)CNc1cccc(C(C)=O)c1 + [H]  425
C-H   CC(=O)c1[c]c(NCC(C)C)ccc1 + [H]    472

### Nc1ccc[nH]1

bond  radicals formed       enthalpy of homolysis (kJ/mol)
C-N   [NH2] + [c]1ccc[nH]1  454
N-H   [NH]c1ccc[nH]1 + [H]  327
C-H   Nc1[c]cc[nH]1 + [H]   499
C-H   Nc1c[c]c[nH]1 + [H]   497
C-H   Nc1cc[c][nH]1 + [H]   500
N-H   NC1=CC=C[N]1 + [H]    329

### CSCC(=O)OCC=O

bond  radicals formed          enthalpy of homolysis (kJ/mol)
C-S   [CH3] + O=CCOC(=O)C[S]   315
C-S   C[S] + [CH2]C(=O)OCC=O   286
C-C   [CH2]SC + O=[C]OCC=O     363
C-O   CSC[C]=O + [O]CC=O       416
C-O   CSCC([O])=O + [CH2]C=O   323
C-C   [CH2]OC(=O)CSC + [CH]=O  339
C-H   [CH2]SCC(=O)OCC=O + [H]  397
C-H   CS[CH]C(=O)OCC=O + [H]   359
C-H   CSCC(=O)O[CH]C=O + [H]   371
C-H   CSCC(=O)OC[C]=O + [H]    374

### CC(=O)OCC(=O)F

bond  radicals formed           enthalpy of homolysis (kJ/mol)
C-C   [CH3] + O=[C]OCC(=O)F     406
C-O   C[C]=O + [O]CC(=O)F       425
C-O   CC([O])=O + [CH2]C(=O)F   342
C-C   [CH2]OC(C)=O + O=[C]F     388
C-F   CC(=O)OC[C]=O + [F]       505
C-H   [CH2]C(=O)OCC(=O)F + [H]  413
C-H   CC(=O)O[CH]C(=O)F + [H]   385